Computed bonds broken and formed (gas phase, 298.15 K, bond dissociation enthalpies in kJ/mol, ±2 kJ/mol)

CP(C)C=CC1CC1 + Cl (hydrogen chloride) -> ClC=CC1CC1 + CPC; broken C-P in CP(C)C=CC1CC1 354.7, Cl-H in Cl (hydrogen chloride) 431.1; formed C-Cl in ClC=CC1CC1 401.6, P-H in CPC 335.3; ΔH 785.8 - 736.9 = 48.9 kJ/mol